## Calculated vibrations (gas phase, harmonic)

### C=CC[C@H]1C(=O)NC(=O)[C@H]1CC(=O)O, C9H11NO4

Harmonic vibrations (cm^-1): 42, 43, 83, 110, 120, 134, 172, 181, 250, 256, 268, 369, 412, 491, 511, 526, 552, 598, 611, 625, 643, 656, 678, 714, 789, 798, 864, 890, 928, 932, 964, 986, 1017, 1029, 1061, 1104, 1169, 1187, 1192, 1223, 1240, 1274, 1310, 1324, 1330, 1342, 1347, 1372, 1379, 1406, 1432, 1460, 1462, 1491, 1694, 1799, 1811, 1844, 3032, 3048, 3068, 3079, 3085, 3115, 3148, 3156, 3239, 3627, 3769
Zero-point energy: 520 kJ/mol
Entropy at 298.15 K (vibrations below 60 cm^-1 counted as 60): 477.2 J/(mol K)
Rotational constants (GHz): 0.764, 0.694, 0.504

### CC(C)(C)[C@H](O)C(=O)OCC(=O)O, C8H14O5

Harmonic vibrations (cm^-1): 42, 51, 63, 79, 110, 166, 217, 236, 256, 272, 287, 296, 306, 345, 356, 373, 390, 400, 436, 496, 508, 568, 641, 665, 687, 765, 814, 883, 905, 950, 958, 963, 970, 1050, 1057, 1060, 1080, 1130, 1171, 1217, 1254, 1262, 1278, 1300, 1310, 1341, 1354, 1400, 1408, 1434, 1440, 1456, 1473, 1486, 1494, 1498, 1513, 1517, 1529, 1788, 1842, 3030, 3032, 3036, 3056, 3094, 3099, 3103, 3110, 3120, 3135, 3137, 3154, 3766, 3774
Zero-point energy: 588 kJ/mol
Entropy at 298.15 K (vibrations below 60 cm^-1 counted as 60): 494.9 J/(mol K)
Rotational constants (GHz): 1.483, 0.497, 0.448

### CS(=O)(=O)C[C@H](CN)[C@H]1CO1, C6H13NO3S

Harmonic vibrations (cm^-1): 48, 71, 97, 127, 139, 185, 205, 229, 260, 289, 297, 324, 372, 386, 464, 510, 531, 619, 752, 768, 809, 857, 887, 891, 937, 951, 976, 981, 987, 1060, 1099, 1119, 1153, 1159, 1169, 1185, 1197, 1240, 1266, 1279, 1320, 1353, 1359, 1369, 1376, 1420, 1454, 1460, 1464, 1464, 1510, 1534, 1668, 3030, 3061, 3064, 3070, 3080, 3112, 3129, 3147, 3168, 3176, 3208, 3505, 3596
Zero-point energy: 526 kJ/mol
Entropy at 298.15 K (vibrations below 60 cm^-1 counted as 60): 457.0 J/(mol K)
Rotational constants (GHz): 1.563, 0.627, 0.524

### O=C(Nc1ccc2cccnc2c1)c1cnc[nH]1, C13H10N4O

Harmonic vibrations (cm^-1): 21, 34, 73, 73, 125, 183, 185, 199, 240, 306, 314, 410, 414, 478, 505, 531, 538, 546, 554, 603, 622, 645, 668, 689, 746, 767, 779, 786, 795, 849, 858, 864, 878, 884, 924, 946, 968, 970, 990, 1000, 1025, 1048, 1103, 1133, 1147, 1163, 1173, 1201, 1248, 1270, 1274, 1305, 1326, 1350, 1378, 1397, 1423, 1459, 1468, 1478, 1491, 1545, 1572, 1599, 1628, 1645, 1675, 1732, 3163, 3180, 3182, 3183, 3211, 3241, 3258, 3268, 3625, 3646
Zero-point energy: 563 kJ/mol
Entropy at 298.15 K (vibrations below 60 cm^-1 counted as 60): 492.3 J/(mol K)
Rotational constants (GHz): 1.606, 0.170, 0.154